Computed electron affinities of radicals (gas phase, 298.15 K, from a machine-learned potential, ±0.019 eV)

radical,anion,electron affinity (eV)
CC([O])(O)C(F)F,CC([O-])(O)C(F)F,2.914
CC([O])(O)C(=O)O,CC([O-])(O)C(=O)O,3.211
CC([O])(O)C#N,CC([O-])(O)C#N,3.468